Calculated reaction enthalpies from bond strengths (gas phase, 298.15 K, bond dissociation enthalpies in kJ/mol, ±2 kJ/mol):

C1CS1 + ClCl → ClC1CS1 + Cl
Broken: C-H in C1CS1 425, Cl-Cl in ClCl 242
Formed: C-Cl in ClC1CS1 349, H-Cl in Cl 431
ΔH = 667 - 780 = -113 kJ/mol

FC(F)(F)C1COOC1 + Cl → FC(F)(Cl)C1COOC1 + F
Broken: C-F in FC(F)(F)C1COOC1 532, Cl-H in Cl 431
Formed: C-Cl in FC(F)(Cl)C1COOC1 360, F-H in F 570
ΔH = 963 - 930 = 33 kJ/mol

CC=C=Cc1cccs1 + C → CC=C=CC + c1ccsc1
Broken: C-C in CC=C=Cc1cccs1 420, C-H in C 438
Formed: C-C in CC=C=CC 331, C-H in c1ccsc1 493
ΔH = 858 - 824 = 34 kJ/mol

CC(F)CC(=O)O + Cl → CCl + O=C(O)CCF
Broken: C-C in CC(F)CC(=O)O 391, Cl-H in Cl 431
Formed: C-Cl in CCl 350, C-H in O=C(O)CCF 420
ΔH = 822 - 770 = 52 kJ/mol